## Computed enthalpies of homolysis of CC(Br)CCO (gas phase, 298.15 K, ±0.4 kcal/mol)

| bond | radicals formed | enthalpy of homolysis (kcal/mol) |
| --- | --- | --- |
| C-Br | C[CH]CCO + [Br] | 72.0 |
| C-C | [CH2]C(C)Br + [CH2]O | 85.3 |
| C-C | C[CH]Br + [CH2]CO | 90.1 |
| C-C | [CH3] + OCC[CH]Br | 90.4 |
| C-O | [CH2]CC(C)Br + [OH] | 95.0 |
| C-H | CC(Br)C[CH]O + [H] | 95.2 |
| C-H | C[C](Br)CCO + [H] | 97.4 |
| C-H | CC(Br)[CH]CO + [H] | 97.6 |
| C-H | [CH2]C(Br)CCO + [H] | 99.8 |
| O-H | CC(Br)CC[O] + [H] | 105.1 |